Geometry of CC(=O)CNS(=O)(=O)c1cccc(CN)c1, C10H14N2O3S (calculated, gas phase, Å, at the energy minimum)

Rotational constants (GHz): 0.636, 0.417, 0.350

30
C10H14N2O3S
H -1.1079 -1.1435 -2.5444
H 2.4917 2.6576 0.1152
N -2.6640 0.6978 0.4325
H 1.9434 1.1067 1.8883
C 1.9980 -0.2788 -1.4650
C 1.6870 0.8769 -0.7442
H 3.7070 1.5066 -0.4102
C 1.0100 -1.0046 -2.1194
H 1.2709 -1.8895 -2.6826
C 2.7328 1.5959 0.0699
C -1.0993 -0.7810 1.6478
O -2.4028 2.4609 -1.2395
C -2.4065 -0.6565 0.8805
O -3.0973 0.1666 -1.9399
S -2.3121 1.0435 -1.1352
N 2.8538 1.0999 1.4417
H -3.2067 -0.9867 1.5490
H 3.1473 0.1310 1.4273
C -0.6264 0.5590 -1.3395
H 3.0278 -0.6101 -1.5138
H -1.3781 -2.8694 2.0665
O -0.5377 0.2040 2.0746
H -2.4175 -1.3371 0.0291
C -0.5721 -2.1713 1.8439
C -0.3192 -0.5962 -2.0492
H 0.1725 -2.1839 2.6336
H 0.0972 2.2012 -0.1642
C 0.3640 1.3020 -0.7051
H -0.1112 -2.4893 0.9064
H -2.2445 1.3883 1.0462